Conformers, computed (isolated molecules, atoms numbered as in the SMILES, hydrogens last, from a machine-learned potential, ±0.004 eV)

CS(=O)(=O)[C@@H]1CCC[C@@H](/C=N\c2cncs2)C1:

conformer,shape,ΔE (eV)
1,C1-S2-C5-C6 -170°; C8-C9-C10-N11 -174°; C10-N11-C12-C13 52°; S2 on C5 axial; C10 on C9 equatorial,0.000
2,C1-S2-C5-C6 -172°; C8-C9-C10-N11 -154°; C10-N11-C12-C13 -99°; S2 on C5 axial; C10 on C9 equatorial,0.002
3,C1-S2-C5-C6 -64°; C8-C9-C10-N11 -145°; C10-N11-C12-C13 172°; S2 on C5 axial; C10 on C9 equatorial,0.020
4,C1-S2-C5-C6 -73°; C8-C9-C10-N11 -132°; C10-N11-C12-C13 -45°; S2 on C5 axial; C10 on C9 equatorial,0.042
5,C1-S2-C5-C6 -173°; C8-C9-C10-N11 -177°; C10-N11-C12-C13 61°; S2 on C5 equatorial; C10 on C9 axial,0.056

CS(=O)(=O)[C@@H]1CCC[C@H](/C=N/c2cncs2)C1:

conformer,shape,ΔE (eV)
1,C1-S2-C5-C6 -177°; C8-C9-C10-N11 -122°; C10-N11-C12-C13 -42°; S2 on C5 equatorial; C10 on C9 equatorial,0.000
2,C1-S2-C5-C6 -173°; C8-C9-C10-N11 123°; C10-N11-C12-C13 -42°; S2 on C5 equatorial; C10 on C9 equatorial,0.011
3,C1-S2-C5-C6 -65°; C8-C9-C10-N11 117°; C10-N11-C12-C13 -43°; S2 on C5 equatorial; C10 on C9 equatorial,0.019
4,C1-S2-C5-C6 -172°; C8-C9-C10-N11 -5°; C10-N11-C12-C13 -44°; S2 on C5 equatorial; C10 on C9 equatorial,0.029
5,C1-S2-C5-C6 -64°; C8-C9-C10-N11 -121°; C10-N11-C12-C13 43°; S2 on C5 equatorial; C10 on C9 equatorial,0.029

CS(=O)(=O)[C@@H]1CCC[C@@](CCO)(CN[C@@H]2CCN2)C1:

conformer,shape,ΔE (eV)
1,C1-S2-C5-C6 -58°; C8-C9-C10-C11 178°; C9-C10-C11-O12 -76°; C10-C11-O12-H34 71°; C8-C9-C13-N14 168°; S2 on C5 equatorial; C10 on C9 equatorial; C13 on C9 axial; hydrogen bond O12-H···N14 1.89 Å,0.000
2,C1-S2-C5-C6 -70°; C8-C9-C10-C11 68°; C9-C10-C11-O12 79°; C10-C11-O12-H34 177°; C8-C9-C13-N14 177°; S2 on C5 equatorial; C10 on C9 equatorial; C13 on C9 axial,0.025
3,C1-S2-C5-C6 -172°; C8-C9-C10-C11 176°; C9-C10-C11-O12 -78°; C10-C11-O12-H34 -177°; C8-C9-C13-N14 -62°; S2 on C5 equatorial; C10 on C9 equatorial; C13 on C9 axial; hydrogen bond N14-H···O12 2.18 Å,0.094
4,C1-S2-C5-C6 73°; C8-C9-C10-C11 -169°; C9-C10-C11-O12 -81°; C10-C11-O12-H34 46°; C8-C9-C13-N14 -175°; S2 on C5 equatorial; C10 on C9 equatorial; C13 on C9 axial; hydrogen bond O12-H···N14 1.80 Å,0.185
5,C1-S2-C5-C6 63°; C8-C9-C10-C11 69°; C9-C10-C11-O12 -172°; C10-C11-O12-H34 -58°; C8-C9-C13-N14 180°; S2 on C5 equatorial; C10 on C9 equatorial; C13 on C9 axial,0.197

CS(=O)(=O)[C@@H]1CCC[C@@](CCO)(CN[C@H]2CCN2)C1:

conformer,shape,ΔE (eV)
1,C1-S2-C5-C6 -61°; C8-C9-C10-C11 59°; C9-C10-C11-O12 72°; C10-C11-O12-H34 -65°; C8-C9-C13-N14 -46°; S2 on C5 equatorial; C10 on C9 equatorial; C13 on C9 axial; hydrogen bond O12-H···N14 1.86 Å,0.000
2,C1-S2-C5-C6 63°; C8-C9-C10-C11 78°; C9-C10-C11-O12 -63°; C10-C11-O12-H34 -179°; C8-C9-C13-N14 176°; S2 on C5 equatorial; C10 on C9 equatorial; C13 on C9 axial,0.179
3,C1-S2-C5-C6 -61°; C8-C9-C10-C11 -73°; C9-C10-C11-O12 169°; C10-C11-O12-H34 175°; C8-C9-C13-N14 -58°; S2 on C5 equatorial; C10 on C9 equatorial; C13 on C9 axial,0.256
4,C1-S2-C5-C6 -57°; C8-C9-C10-C11 70°; C9-C10-C11-O12 85°; C10-C11-O12-H34 -165°; C8-C9-C13-N14 -178°; hydrogen bond N14-H···O12 2.10 Å,0.310
5,C1-S2-C5-C6 -171°; C8-C9-C10-C11 64°; C9-C10-C11-O12 78°; C10-C11-O12-H34 68°; C8-C9-C13-N14 73°; S2 on C5 equatorial; C10 on C9 equatorial; C13 on C9 axial,0.346

CS(=O)(=O)[C@@H]1CCC[C@](CCO)(CN[C@@H]2CCN2)C1:

conformer,shape,ΔE (eV)
1,C1-S2-C5-C6 -178°; C8-C9-C10-C11 -63°; C9-C10-C11-O12 -76°; C10-C11-O12-H34 68°; C8-C9-C13-N14 52°; hydrogen bond O12-H···N14 1.86 Å,0.000
2,C1-S2-C5-C6 -173°; C8-C9-C10-C11 -175°; C9-C10-C11-O12 -176°; C10-C11-O12-H34 -176°; C8-C9-C13-N14 64°; S2 on C5 equatorial; C10 on C9 axial; C13 on C9 equatorial,0.006
3,C1-S2-C5-C6 -173°; C8-C9-C10-C11 -41°; C9-C10-C11-O12 88°; C10-C11-O12-H34 -176°; C8-C9-C13-N14 65°; S2 on C5 equatorial; C10 on C9 axial; C13 on C9 equatorial,0.091
4,C1-S2-C5-C6 -176°; C8-C9-C10-C11 -62°; C9-C10-C11-O12 -174°; C10-C11-O12-H34 -63°; C8-C9-C13-N14 177°; S2 on C5 equatorial; C10 on C9 axial; C13 on C9 equatorial,0.101
5,C1-S2-C5-C6 -177°; C8-C9-C10-C11 -170°; C9-C10-C11-O12 -64°; C10-C11-O12-H34 79°; C8-C9-C13-N14 63°,0.174

CS(=O)(=O)[C@@H]1CCC[C@@H](Cl)[C@@H]1C#CC1CCc2ccccc2CC1:

conformer,shape,ΔE (eV)
1,C1-S2-C5-C6 48°; S2 on C5 equatorial; Cl10 on C9 axial; C12 on C11 axial,0.000
2,C1-S2-C5-C6 -79°; S2 on C5 equatorial; Cl10 on C9 axial; C12 on C11 axial,0.025
3,C1-S2-C5-C6 167°; S2 on C5 equatorial; Cl10 on C9 axial; C12 on C11 axial,0.040
4,C1-S2-C5-C6 -152°; S2 on C5 axial; Cl10 on C9 equatorial; C12 on C11 equatorial,0.116
5,C1-S2-C5-C6 -147°,0.143